**Geometry (calculated, gas phase, Å, at the energy minimum)**

C[C@H]1C(=O)OC[C@@H]1[C@@H]1CO1, C7H10O3:

Rotational constants (GHz): 2.724, 0.908, 0.714

20
C7H10O3
C 0.0583 0.7185 -1.4092
C 0.3272 -0.3079 -0.3554
H -0.2596 -1.2032 -0.5759
O 1.9757 -1.1589 1.1014
H -1.4969 0.2969 2.5780
O 0.9120 -0.9398 3.0594
H -1.5490 1.6326 -2.6137
O 0.0586 0.2489 -2.7582
H 0.5691 1.6688 -1.2770
H 0.3700 1.1908 1.1832
H -1.7666 -0.9875 1.4034
C -1.4135 0.0361 1.5256
C 1.8012 -0.6887 -0.2445
C 0.9791 -0.6898 1.8924
C -1.1734 0.7086 -2.1947
H -1.9061 -0.0672 -2.0108
H 2.4496 0.1762 -0.3997
H 2.0984 -1.4861 -0.9177
H -2.0595 0.6951 0.9479
C 0.0255 0.1564 1.0657

C[C@H]1C(=O)OC[C@H]1CC(=O)O, C7H10O4:

Rotational constants (GHz): 1.995, 0.739, 0.661

21
C7H10O4
O 1.2323 0.3657 2.8244
H 1.8968 2.1954 -0.5771
C -1.3121 0.1537 1.3853
C 0.3029 -0.8277 -0.9735
H -2.2114 0.4211 0.8359
C -1.0824 -1.2616 -1.3685
O 2.2365 0.7575 0.8622
C -0.1099 0.9082 0.8521
H -0.2913 1.9842 0.9466
O -1.2231 -2.5988 -1.3004
O -1.9642 -0.5322 -1.7391
H 0.6770 -1.4854 -0.1884
C 1.8175 1.1135 -0.4656
C 0.3705 0.6419 -0.5799
H 2.4966 0.6285 -1.1618
H 0.9320 -1.0065 -1.8494
H -0.1816 1.2291 -1.3107
H -1.4479 0.3920 2.4378
H -2.1164 -2.7956 -1.6102
H -1.1689 -0.9245 1.3159
C 1.1473 0.6415 1.6643

C[C@H]1C(=O)OC[C@H]1c1ccc([N+](=O)[O-])cc1, C11H11NO4:

Rotational constants (GHz): 1.262, 0.272, 0.263

27
C11H11NO4
O -2.0954 3.0778 -0.0377
H -3.1824 -0.2966 1.7183
H 1.0307 1.8049 2.0977
H -2.7093 -1.0471 0.1776
O 2.5018 -1.7233 -3.7953
C -0.3147 -0.3679 -1.1501
H -1.4336 1.7041 2.4321
H -1.2091 0.1315 -1.4976
H 0.2261 3.2351 1.4329
H -0.8765 -0.5663 2.1915
C 2.0035 -1.6562 -0.2855
H 1.2454 -1.3522 1.6895
C -1.0006 1.4795 1.4516
N 2.7390 -1.9253 -2.6141
O -2.8861 0.9906 0.1357
C -0.0968 -0.5540 0.2184
C 1.7557 -1.4509 -1.6324
H 0.7967 1.9646 0.3549
C 0.3478 2.1594 1.3272
C 0.6108 -0.8138 -2.0836
C -2.5352 -0.2081 0.8455
H 2.9056 -2.1609 0.0222
C 1.0682 -1.2000 0.6331
H 0.4584 -0.6742 -3.1420
C -2.0165 1.9879 0.4444
C -1.0684 -0.0467 1.2537
O 3.7348 -2.4920 -2.1880

C[C@H]1C(=O)OC[C@H]1c1ccccc1, C11H12O2:

Rotational constants (GHz): 1.555, 0.562, 0.545

25
C11H12O2
H 1.8941 1.9961 2.8017
H 1.3673 -2.0422 -1.2157
C 1.0703 0.7360 -0.7526
H 0.6605 -0.1163 2.4944
C -1.6053 -1.0427 -0.1800
C -2.2945 0.1882 0.3726
H 0.1002 -3.2143 -0.7853
H -2.3564 0.1391 1.4587
C 2.0600 2.3909 0.6978
H -1.7528 1.0923 0.1018
H -3.3005 0.2592 -0.0352
C -1.5585 -1.0650 -1.6967
H -0.0686 -1.8451 1.1383
H 0.8459 0.3935 -1.7545
H 2.0686 2.4990 -1.4460
O -2.3434 -0.5963 -2.4671
H -2.1751 -1.9359 0.0990
H 2.5979 3.3189 0.8291
C 0.6619 -0.0134 0.3536
O -0.4488 -1.7311 -2.1059
C 0.3166 -2.1611 -0.9671
C 1.6632 1.6496 1.8043
C 0.9683 0.4576 1.6293
C 1.7627 1.9292 -0.5800
C -0.1338 -1.2862 0.2055